**Computed bond lengths and angles (isolated molecules, atoms numbered as in the SMILES, hydrogens last)**

**O=C(O)c1cccc(CC[N+](=O)[O-])c1**

bond: length (Å)
- O1=C2: 1.205
- C2-O3: 1.348
- C2-C4: 1.483
- C4:C5: 1.394
- C5:C6: 1.389
- C6:C7: 1.391
- C7:C8: 1.396
- C8-C9: 1.505
- C9-C10: 1.521
- C10-N11: 1.497
- N11=O12: 1.223
- N11-O13: 1.219
- C8:C14: 1.391
- C14:C4: 1.392

angle: value (degrees)
- O1-C2-O3: 122.3
- O1-C2-C4: 124.7
- O3-C2-C4: 113.0
- C2-C4-C5: 122.1
- C2-C4-C14: 117.7
- C5-C4-C14: 120.3
- C4-C5-C6: 119.3
- C5-C6-C7: 120.3
- C6-C7-C8: 120.7
- C7-C8-C9: 120.8
- C7-C8-C14: 118.8
- C9-C8-C14: 120.3
- C8-C9-C10: 112.1
- C9-C10-N11: 110.6

**C=C(/C=C/[S@@](C)=O)C(C)C**

bond: length (Å)
- C1=C2: 1.342
- C2-C3: 1.464
- C3=C4: 1.337
- C4-S5: 1.773
- S5-C6: 1.800
- S5=O7: 1.480
- C2-C8: 1.511
- C8-C9: 1.523
- C8-C10: 1.532

angle: value (degrees)
- C1-C2-C3: 117.8
- C1-C2-C8: 123.3
- C3-C2-C8: 118.9
- C2-C3-C4: 126.3
- C3-C4-S5: 119.1
- C4-S5-C6: 95.8
- C4-S5-O7: 107.6
- C6-S5-O7: 106.7
- C2-C8-C9: 113.6
- C2-C8-C10: 110.4
- C9-C8-C10: 109.8

**C=C(/C=C\[S@@](C)=O)C(C)C**

bond: length (Å)
- C1=C2: 1.338
- C2-C3: 1.470
- C3=C4: 1.339
- C4-S5: 1.776
- S5-C6: 1.802
- S5=O7: 1.482
- C2-C8: 1.512
- C8-C9: 1.528
- C8-C10: 1.527

angle: value (degrees)
- C1-C2-C3: 121.4
- C1-C2-C8: 121.6
- C3-C2-C8: 117.0
- C2-C3-C4: 126.2
- C3-C4-S5: 125.4
- C4-S5-C6: 96.1
- C4-S5-O7: 105.0
- C6-S5-O7: 105.6
- C2-C8-C9: 111.8
- C2-C8-C10: 111.0
- C9-C8-C10: 110.8

**O=C(CO)OC(=O)CCc1ccccc1**

bond: length (Å)
- O1=C2: 1.189
- C2-C3: 1.521
- C3-O4: 1.402
- C2-O5: 1.395
- O5-C6: 1.358
- C6=O7: 1.203
- C6-C8: 1.502
- C8-C9: 1.528
- C9-C10: 1.507
- C10:C11: 1.395
- C11:C12: 1.390
- C12:C13: 1.391
- C13:C14: 1.390
- C14:C15: 1.392
- C15:C10: 1.395

angle: value (degrees)
- O1-C2-C3: 123.9
- O1-C2-O5: 119.5
- C3-C2-O5: 116.4
- C2-C3-O4: 114.7
- C2-O5-C6: 117.0
- O5-C6-O7: 122.5
- O5-C6-C8: 111.8
- O7-C6-C8: 125.6
- C6-C8-C9: 111.4
- C8-C9-C10: 111.8
- C9-C10-C11: 120.3
- C9-C10-C15: 121.0
- C11-C10-C15: 118.6
- C10-C11-C12: 120.9

**CC(=C=O)OC(F)(F)F**

bond: length (Å)
- C1-C2: 1.490
- C2=C3: 1.322
- C3=O4: 1.162
- C2-O5: 1.405
- O5-C6: 1.353
- C6-F7: 1.318
- C6-F8: 1.332
- C6-F9: 1.333

angle: value (degrees)
- C1-C2-C3: 124.0
- C1-C2-O5: 118.9
- C3-C2-O5: 116.8
- C2-C3-O4: 178.4
- C2-O5-C6: 114.7
- O5-C6-F7: 107.6
- O5-C6-F8: 112.2
- O5-C6-F9: 112.5
- F7-C6-F8: 108.7
- F7-C6-F9: 108.7
- F8-C6-F9: 107.1

**C#C/C=C/C=C/C=C/Cc1ccccc1**

bond: length (Å)
- C1#C2: 1.209
- C2-C3: 1.421
- C3=C4: 1.349
- C4-C5: 1.441
- C5=C6: 1.349
- C6-C7: 1.446
- C7=C8: 1.341
- C8-C9: 1.504
- C9-C10: 1.503
- C10:C11: 1.394
- C11:C12: 1.391
- C12:C13: 1.391
- C13:C14: 1.391
- C14:C15: 1.391
- C15:C10: 1.394

angle: value (degrees)
- C1-C2-C3: 179.0
- C2-C3-C4: 123.2
- C3-C4-C5: 123.4
- C4-C5-C6: 123.3
- C5-C6-C7: 123.6
- C6-C7-C8: 123.2
- C7-C8-C9: 125.7
- C8-C9-C10: 114.2
- C9-C10-C11: 120.7
- C9-C10-C15: 120.6
- C11-C10-C15: 118.7
- C10-C11-C12: 120.8
- C11-C12-C13: 120.1
- C12-C13-C14: 119.6